Computed heats of reaction (gas phase, 298.15 K, ±0.8 kcal/mol)

| reaction | type | reaction enthalpy (kcal/mol) |
| --- | --- | --- |
| CC(N)C(=O)NCc1ccccc1 + C = CC(C)N + O=CNCc1ccccc1 | exchange of groups with methane | 10.4 |
| CC(N)C(=O)NCc1ccccc1 + O[N+](=O)[O-] = CC(N)C(=O)NCc1ccccc1[N+](=O)[O-] + O | nitration of the aromatic ring with nitric acid | -29.9 |
| CC(N)C(=O)NCc1ccccc1 + O = CC(N)C(=O)O + NCc1ccccc1 | hydrolysis of the C(=O)-N bond | 8.9 |
| CC(N)C(=O)NCc1ccccc1 + ClCl = CC(N)(Cl)C(=O)NCc1ccccc1 + Cl | chlorination of a saturated carbon | -31.6 |
| CC(N)C(=O)NCc1ccccc1 + C = CC + NCC(=O)NCc1ccccc1 | exchange of groups with methane | 5.8 |
| CC(N)C(=O)NCc1ccccc1 + ClCl = CC(N)C(=O)NCc1ccc(Cl)cc1 + Cl | chlorination of the aromatic ring | -29.6 |
| CC(N)C(=O)NCc1ccccc1 + O[N+](=O)[O-] = CC(N)C(=O)NCc1ccc([N+](=O)[O-])cc1 + O | nitration of the aromatic ring with nitric acid | -31.0 |
| CC(N)C(=O)NCc1ccccc1 + ClCl = CC(N)C(=O)NC(Cl)c1ccccc1 + Cl | chlorination of a saturated carbon | -29.6 |